**Bonds broken and formed, calculated (isolated molecules, 298.15 K, bond dissociation enthalpies in kJ/mol, from a machine-learned potential, ±2 kJ/mol)**

C=CCCCCC(=O)O + N → C=CCN + CCCC(=O)O: ΔH 39.3 kJ/mol
  broken: C-C in C=CCCCCC(=O)O 312.9, N-H in N 448.6
  formed: C-N in C=CCN 297.2, C-H in CCCC(=O)O 425.0